## (BeO)12 clusters by shape (from a machine-learned potential, ±0.017 eV), calculated

shape                         neighbours per atom  length × width × height (Å)  energy above the lowest of the shapes tried (eV)
hollow cage                   3.0                  4.4 × 4.3 × 4.3              0.00
stack of 3 rings of 8 atoms   3.3                  4.1 × 4.1 × 3.4              4.88
stack of 2 rings of 12 atoms  3.0                  5.7 × 5.6 × 1.9              4.58
stack of 4 rings of 6 atoms   3.5                  5.0 × 3.6 × 3.2              5.10

Lowest (Å):
24
Be12O12
O       0.250      0.197      2.509
Be      0.067     -1.265      1.960
Be      1.593      0.063      1.702
O       1.513     -1.473      1.380
Be     -0.715      1.184      1.886
O      -1.202     -1.791      1.320
Be     -2.119     -0.648      0.752
O      -2.080      0.796      1.210
O       2.136      1.113      0.754
O      -0.300      2.344      0.908
Be      1.024      2.086      0.218
Be      1.514     -1.766     -0.107
Be      2.107      0.654     -0.749
O       2.067     -0.790     -1.208
Be     -1.037     -2.080     -0.216
O       0.287     -2.338     -0.905
O      -2.148     -1.106     -0.751
Be     -1.526      1.772      0.109
O      -1.525      1.480     -1.378
Be     -1.605     -0.056     -1.699
O       1.190      1.797     -1.318
Be     -0.079      1.271     -1.958
Be      0.702     -1.179     -1.883
O      -0.263     -0.191     -2.506

## (SiC)2 clusters by shape (from a machine-learned potential, ±0.4 kcal/mol)

shape,neighbours per atom,length × width × height (Å),energy above the lowest (kcal/mol)
chain,1.5,5.2 × 0.0 × 0.0,93.5
flat sheet,2.5,3.1 × 1.4 × 0.0,0.0

Lowest (Å):
atom,x,y,z
C,-1.225,-2.462,-1.107
Si,0.103,-1.410,-1.777
Si,-1.867,-2.738,0.574
C,-0.542,-1.682,-0.095

## (SiC)20 clusters by shape (machine-learned potential, ±0.4 kcal/mol)

| shape | neighbours per atom | length × width × height (Å) | energy above the lowest of the shapes tried (kcal/mol) |
| --- | --- | --- | --- |
| hollow cage | 3.0 | 8.1 × 7.4 × 4.9 | 0.0 |
| stack of 5 rings of 8 atoms | 3.6 | 7.6 × 4.8 × 4.8 | 291.2 |
| stack of 4 rings of 10 atoms | 3.5 | 6.3 × 6.0 × 5.7 | 365.4 |

Lowest (Å):
40
C20Si20
C       2.220     -0.093      3.250
Si      0.659     -0.497      4.094
Si      1.918     -1.710      2.518
C       0.514     -2.205      3.560
Si      2.010      1.175      2.042
C      -0.706      0.544      4.404
Si     -0.558      2.010      3.356
C       0.914      2.559      2.491
C       2.256     -2.206      0.852
C       2.467      0.858      0.304
Si      2.394     -0.846     -0.329
Si     -0.822     -2.499      2.425
Si      1.074     -3.465      0.397
C      -0.505     -3.768      1.246
Si     -1.976      0.182      3.136
C      -2.075     -1.229      2.056
C      -2.202      1.877      2.599
Si      0.383      3.499      1.094
Si     -2.157      2.198      0.862
C      -1.293      3.678      0.414
Si      2.166      2.189     -0.881
C       1.308      3.673     -0.432
C       2.069     -1.237     -2.076
C       2.210      1.869     -2.618
Si      1.976      0.175     -3.155
C       0.488     -3.770     -1.268
Si      0.811     -2.502     -2.445
Si     -1.090     -3.460     -0.418
Si     -2.398     -0.835      0.309
C      -2.266     -2.196     -0.872
C      -2.464      0.869     -0.323
Si     -0.369      3.501     -1.112
C      -0.904      2.564     -2.510
Si     -2.006      1.184     -2.062
Si      0.566      2.009     -3.375
C       0.708      0.542     -4.423
C      -0.524     -2.202     -3.581
Si     -0.662     -0.493     -4.114
Si     -1.926     -1.701     -2.538
C      -2.221     -0.082     -3.270

## (SiC)9 clusters by shape (from a machine-learned potential, ±0.017 eV)

| shape | neighbours per atom | length × width × height (Å) | energy above the lowest of the shapes tried (eV) |
| --- | --- | --- | --- |
| block of 2 × 3 × 3 atoms | 3.7 | 4.0 × 4.0 × 2.1 | 2.42 |
| stack of 3 rings of 6 atoms | 3.3 | 4.0 × 3.8 × 3.5 | 0.00 |

Lowest (Å):
18
C9Si9
Si      1.640      0.018      0.153
C       0.947      1.682     -0.007
Si     -0.839      1.439      0.156
C      -1.935      0.006      0.005
Si     -0.831     -1.419      0.163
C       0.957     -1.652      0.002
C       2.030      0.024      1.907
Si      0.917      1.626      1.905
C      -1.029      1.777      1.910
Si     -1.861      0.012      1.917
C      -1.018     -1.748      1.919
Si      0.926     -1.586      1.914
Si      1.649      0.027      3.662
C       0.957      1.693      3.817
Si     -0.830      1.449      3.665
C      -1.926      0.017      3.829
Si     -0.822     -1.409      3.673
C       0.967     -1.642      3.826

## (ZnS)16 clusters by shape (machine-learned potential, ±0.4 kcal/mol)

| shape | neighbours per atom | length × width × height (Å) | energy above the lowest of the shapes tried (kcal/mol) |
| --- | --- | --- | --- |
| block of 2 × 4 × 4 atoms | 4.0 | 7.5 × 7.5 × 2.9 | 142.5 |
| hollow cage | 3.0 | 8.0 × 7.4 × 7.4 | 0.0 |
| stack of 4 rings of 8 atoms | 3.5 | 7.6 × 5.9 × 5.9 | 115.7 |

Lowest (Å):
S 0.319 -0.356 4.291
Zn -1.737 -0.171 3.305
Zn 0.400 1.707 3.302
S -1.852 2.115 3.272
Zn 1.497 -1.700 2.926
S -3.022 -1.717 2.293
Zn -1.470 -3.122 1.469
S 0.618 -3.652 2.241
S 2.097 2.778 2.285
S 3.545 -1.084 2.235
Zn 3.287 1.055 1.462
Zn -2.316 2.640 1.136
Zn 1.091 3.556 0.428
S -1.080 4.181 0.063
Zn -3.667 -0.622 0.436
S -4.005 1.611 0.068
S -1.286 -4.095 -0.594
S -3.743 -1.303 -1.747
Zn -1.852 -2.480 -2.051
Zn 0.888 -3.653 -0.031
Zn 3.508 -1.352 -0.037
S 2.622 -2.989 -1.302
S 4.227 0.745 -0.602
S 1.772 3.537 -1.756
Zn 2.694 1.510 -2.059
Zn -0.485 3.189 -1.911
Zn -3.104 0.888 -1.908
S -1.673 1.898 -3.320
S -0.516 -2.030 -3.801
Zn -0.215 0.239 -3.748
Zn 1.577 -1.804 -2.904
S 2.073 0.240 -3.806

## (ZnS)24 clusters by shape (machine-learned potential, ±0.4 kcal/mol)

shape                        neighbours per atom  length × width × height (Å)  energy above the lowest of the shapes tried (kcal/mol)
irregular                    3.4                  9.5 × 9.5 × 6.7              0.0
stack of 8 rings of 6 atoms  3.8                  17.1 × 5.1 × 4.4             95.4

Lowest (Å):
48
Zn24S24
Zn      0.461     -0.553      1.054
S      -1.105      0.322      2.370
Zn     -0.204      0.006      4.431
S       0.129     -0.806      6.600
S       0.499      1.088     -0.757
Zn      0.022      2.175      1.372
S      -0.435      2.497      5.266
Zn      0.538      1.417      7.032
Zn      0.509      5.521     -0.095
S      -0.448      4.438      1.677
Zn      0.033      4.761      5.567
S       0.529      5.851      7.691
S       0.101      7.743      0.341
Zn     -0.213      6.929      2.511
S      -1.100      6.614      4.579
Zn      0.477      7.489      5.882
S       2.342     -1.783      0.774
Zn      3.544     -0.573      2.276
S       2.190     -0.008      4.055
Zn      2.375     -0.859      6.220
Zn      2.302      2.657     -0.740
S       2.397      2.634      1.904
Zn      1.766      2.242      4.222
S       2.175      2.157      8.392
S       2.135      4.785     -1.471
Zn      1.760      4.691      2.706
S       2.407      4.301      5.018
Zn      2.332      4.285      7.658
Zn      2.349      7.798      0.706
S       2.184      6.942      2.871
Zn      3.551      7.518      4.637
S       2.357      8.725      6.147
Zn      2.670     -0.029     -0.609
S       5.535      0.387      2.565
Zn      5.143      0.780      4.770
S       4.542     -0.602      6.647
S       4.261      1.453     -0.989
Zn      4.758      2.154      1.237
S       5.583      2.665      6.003
Zn      4.082      1.569      7.300
Zn      4.050      5.376     -0.394
S       5.560      4.280      0.891
Zn      4.771      4.788      5.663
S       4.293      5.489      7.893
S       4.512      7.547      0.258
Zn      5.127      6.164      2.129
S       5.539      6.556      4.331
Zn      2.698      6.972      7.528